## Bonds broken and formed (calculated, gas phase, 298.15 K, bond dissociation enthalpies in kJ/mol, ±2 kJ/mol)

CS(=O)(=O)c1ccc(Br)[nH]1 + OO → CS(=O)(=O)O + Oc1ccc(Br)[nH]1; broken S-C in CS(=O)(=O)c1ccc(Br)[nH]1 378.0, O-O in OO 209.5; formed S-O in CS(=O)(=O)O 378.3, C-O in Oc1ccc(Br)[nH]1 482.8; ΔH 587.5 - 861.1 = -273.6 kJ/mol